Calculated conformers (isolated molecules, atoms numbered as in the SMILES, hydrogens last, ±0.004 eV)

N#CC/C=C\[C@H]1C[C@H]1CCO:

{"conformer": "1", "shape": "C2-C3-C4-C5 57°; C4-C5-C6-C7 158°; C7-C8-C9-C10 164°; C8-C9-C10-O11 -69°; C9-C10-O11-H24 84°; hydrogen bond O11-H···N1 2.21 Å", "relative_energy_ev": 0.000}
{"conformer": "2", "shape": "C2-C3-C4-C5 -116°; C4-C5-C6-C7 176°; C7-C8-C9-C10 161°; C8-C9-C10-O11 -57°; C9-C10-O11-H24 -40°", "relative_energy_ev": 0.058}
{"conformer": "3", "shape": "C2-C3-C4-C5 -121°; C4-C5-C6-C7 153°; C7-C8-C9-C10 151°; C8-C9-C10-O11 61°; C9-C10-O11-H24 -179°", "relative_energy_ev": 0.080}
{"conformer": "4", "shape": "C2-C3-C4-C5 68°; C4-C5-C6-C7 -175°; C7-C8-C9-C10 -95°; C8-C9-C10-O11 -60°; C9-C10-O11-H24 -57°", "relative_energy_ev": 0.085}
{"conformer": "5", "shape": "C2-C3-C4-C5 126°; C4-C5-C6-C7 -146°; C7-C8-C9-C10 -86°; C8-C9-C10-O11 -62°; C9-C10-O11-H24 -179°", "relative_energy_ev": 0.102}

CC(C)(c1nnc(CCO)nc1/C=N/O)[C@H](N)S(C)(=O)=O:

{"conformer": "1", "shape": "C1-C2-C4-N5 -90°; N6-C7-C8-C9 29°; C7-C8-C9-O10 -69°; C8-C9-O10-H32 59°; N11-C12-C13-N14 -38°; hydrogen bond O10-H···N6 2.07 Å; hydrogen bond N17-H···O20 2.26 Å", "relative_energy_ev": 0.000}
{"conformer": "2", "shape": "C1-C2-C4-N5 154°; N6-C7-C8-C9 105°; C7-C8-C9-O10 178°; C8-C9-O10-H32 67°; N11-C12-C13-N14 139°; hydrogen bond N17-H···O20 2.28 Å", "relative_energy_ev": 0.042}
{"conformer": "3", "shape": "C1-C2-C4-N5 -51°; N6-C7-C8-C9 -51°; C7-C8-C9-O10 -59°; C8-C9-O10-H32 178°; N11-C12-C13-N14 52°", "relative_energy_ev": 0.055}
{"conformer": "4", "shape": "C1-C2-C4-N5 -32°; N6-C7-C8-C9 151°; C7-C8-C9-O10 71°; C8-C9-O10-H32 -62°; N11-C12-C13-N14 34°; hydrogen bond O10-H···N11 2.11 Å", "relative_energy_ev": 0.103}
{"conformer": "5", "shape": "C1-C2-C4-N5 167°; N6-C7-C8-C9 -107°; C7-C8-C9-O10 -178°; C8-C9-O10-H32 179°; N11-C12-C13-N14 -41°", "relative_energy_ev": 0.135}

CC(C)(c1nnc(CCO)nc1/C=N\O)[C@H](N)S(C)(=O)=O:

{"conformer": "1", "shape": "C1-C2-C4-N5 174°; N6-C7-C8-C9 -15°; C7-C8-C9-O10 67°; C8-C9-O10-H32 -66°; N11-C12-C13-N14 -103°; hydrogen bond O10-H···N6 2.14 Å", "relative_energy_ev": 0.000}
{"conformer": "2", "shape": "C1-C2-C4-N5 -106°; N6-C7-C8-C9 -13°; C7-C8-C9-O10 66°; C8-C9-O10-H32 -66°; N11-C12-C13-N14 83°; hydrogen bond O10-H···N6 2.12 Å", "relative_energy_ev": 0.080}
{"conformer": "3", "shape": "C1-C2-C4-N5 146°; N6-C7-C8-C9 103°; C7-C8-C9-O10 177°; C8-C9-O10-H32 67°; N11-C12-C13-N14 -78°", "relative_energy_ev": 0.162}
{"conformer": "4", "shape": "C1-C2-C4-N5 -73°; N6-C7-C8-C9 97°; C7-C8-C9-O10 179°; C8-C9-O10-H32 -67°; N11-C12-C13-N14 -80°", "relative_energy_ev": 0.185}

O=C1CC[C@H](c2ccccc2)C[C@H]1C1CC1:

{"conformer": "1", "shape": "C4-C5-C6-C7 -60°; C12-C13-C14-C15 -89°", "relative_energy_ev": 0.000}
{"conformer": "2", "shape": "C4-C5-C6-C7 121°; C12-C13-C14-C15 -62°", "relative_energy_ev": 0.117}
{"conformer": "3", "shape": "C4-C5-C6-C7 120°; C12-C13-C14-C15 -78°", "relative_energy_ev": 0.139}
{"conformer": "4", "shape": "C4-C5-C6-C7 -73°; C12-C13-C14-C15 -150°", "relative_energy_ev": 0.151}